**Reaction enthalpies from bond strengths (calculated, gas phase, 298.15 K, bond dissociation enthalpies in kJ/mol, from a machine-learned potential, ±2 kJ/mol)**

CC(C)CC=CCCO + [H][H] -> C + CCCC=CCCO: ΔH -45.2 kJ/mol
  broken: C-C in CC(C)CC=CCCO 372.1, H-H in [H][H] 435.4
  formed: C-H in C 438.0, C-H in CCCC=CCCO 414.7